## Electron affinities of radicals, computed (isolated molecules, 298.15 K, ±0.5 kcal/mol)

radical,anion,electron affinity (kcal/mol)
[C]#CC1CC(=O)N(C#C)C1,[C-]#CC1CC(=O)N(C#C)C1,80.2
C#CC1[CH]C(=O)N(C#C)C1,C#CC1[CH-]C(=O)N(C#C)C1,49.8
[C]#CN1CC(C#C)CC1=O,[C-]#CN1CC(C#C)CC1=O,67.4
[C]#CC1CC(=O)N(C(C)=O)C1,[C-]#CC1CC(=O)N(C(C)=O)C1,79.3
C#CC1[CH]C(=O)N(C(C)=O)C1,C#CC1[CH-]C(=O)N(C(C)=O)C1,54.5
C#CC1CC(=O)N(C([CH2])=O)C1,C#CC1CC(=O)N(C([CH2-])=O)C1,48.8
[C]#CC1CC(=O)N(C(C)C)C1,[C-]#CC1CC(=O)N(C(C)C)C1,75.4
C#CC1[CH]C(=O)N(C(C)C)C1,C#CC1[CH-]C(=O)N(C(C)C)C1,40.3